Reaction enthalpies from bond strengths, computed (gas phase, 298.15 K, bond dissociation enthalpies in kJ/mol, ±2 kJ/mol):

CCC(Br)S(C)(=O)=O + ammonia (N) -> CS(=O)(=O)C(Br)CCN + hydrogen ([H][H]): ΔH 73.5 kJ/mol
  broken: C-H in CCC(Br)S(C)(=O)=O 427.4, N-H in ammonia (N) 448.6
  formed: C-N in CS(=O)(=O)C(Br)CCN 367.1, H-H in hydrogen ([H][H]) 435.4